# Electron affinities of radicals, computed (isolated molecules, 298.15 K, ±2 kJ/mol)

{"radical": "COC(=O)[CH]C(=O)Nc1cccnn1", "anion": "COC(=O)[CH-]C(=O)Nc1cccnn1", "electron_affinity_kj_per_mol": 306}
{"radical": "COC(=O)CC(=O)[N]c1cccnn1", "anion": "COC(=O)CC(=O)[N-]c1cccnn1", "electron_affinity_kj_per_mol": 326}